# Calculated isomers (gas phase, 298.15 K)

## C4H10O2SSi (±0.18 kcal/mol)

isomer: enthalpy above the lowest of these (kcal/mol)
C[S@@](=O)/C=C/OC[SiH3]: 0.0
C[S@@](=O)/C=C\OC[SiH3]: 3.5

## C5H6F3NO2 (±0.2 kcal/mol)

NC(=O)/C=C(\O)CC(F)(F)F: 0.0
NC(=O)/C=C(/O)CC(F)(F)F: 9.1

## C13H14O3 (±0.3 kcal/mol)

O=C(/C=C/[C@@H](O)Oc1ccccc1)C1CC1: 0.0
O=C(/C=C\[C@@H](O)Oc1ccccc1)C1CC1: 0.2

## C9H12O (±0.5 kcal/mol)

C=CCCC(=O)CC#CC: 0.0
C#CCC[C@@H](C=O)C(=C)C: 5.0
C=CCCO/C=C/C#CC: 19.1

## C15H21BO2S2 (±0.3 kcal/mol)

OB(O)c1cccc(S[C@@H]2CCC[C@@H]3CCC[C@H]3S2)c1: 0.0
OB(O)c1cccc(S[C@@H]2CCC[C@H]3CCC[C@H]3S2)c1: 0.3
OB(O)c1cccc(S[C@@H]2CCC[C@H]3CCC[C@@H]3S2)c1: 1.1
OB(O)c1cccc(S[C@@H]2CCC[C@@H]3CCC[C@@H]3S2)c1: 1.2

## C13H19N6O2PS (±1 kcal/mol)

CP(C)[C@@]12CS[C@]1(C(N)=O)[C@@H](NC(=O)Nc1ccncn1)CN2: 0.0
CN(C)[C@@]1(P(C)C)[C@H](C(=O)O)CC[C@H]1/C(C#N)=N/c1nnns1: 82.3